**Computed electron affinities of radicals (gas phase, 298.15 K, ±0.5 kcal/mol)**

radical: anion; electron affinity (kcal/mol)
[CH2]S(=O)(=O)c1coc(S)n1: [CH2-]S(=O)(=O)c1coc(S)n1; 59.2
CS(=O)(=O)c1coc([S])n1: CS(=O)(=O)c1coc([S-])n1; 78.2
[CH2]S(=O)(=O)c1nc(C#N)co1: [CH2-]S(=O)(=O)c1nc(C#N)co1; 73.0
[CH2]S(=O)(=O)c1nc(C(=O)O)co1: [CH2-]S(=O)(=O)c1nc(C(=O)O)co1; 74.0
CS(=O)(=O)c1nc(C([O])=O)co1: CS(=O)(=O)c1nc(C(=O)[O-])co1; 95.9
[CH2]S(=O)(=O)c1nc(C(N)=O)co1: [CH2-]S(=O)(=O)c1nc(C(N)=O)co1; 70.4
CS(=O)(=O)c1nc(C([NH])=O)co1: CS(=O)(=O)c1nc(C([NH-])=O)co1; 80.8
[CH2]S(=O)(=O)c1nc(C2CC2)co1: [CH2-]S(=O)(=O)c1nc(C2CC2)co1; 62.4
[CH2]S(=O)(=O)c1nc(CN)co1: [CH2-]S(=O)(=O)c1nc(CN)co1; 63.7
CS(=O)(=O)c1nc(C[NH])co1: CS(=O)(=O)c1nc(C[NH-])co1; 33.9
[CH2]S(=O)(=O)c1nc(CO)co1: [CH2-]S(=O)(=O)c1nc(CO)co1; 66.5
CS(=O)(=O)c1nc(C[O])co1: CS(=O)(=O)c1nc(C[O-])co1; 60.3